# Enthalpies of isomers, calculated (isolated molecules, 298.15 K)

## C16H28O (±0.012 eV)

isomer: enthalpy above the lowest of these (eV)
- C1CCC[C@H]2[C@@H](CC1)COCC[C@H]1CCC[C@@H]12: 0.000
- C1CCC[C@H]2[C@@H](CC1)COCC[C@H]1CCC[C@H]12: 0.026
- C1CCC[C@H]2[C@H](CC1)COCC[C@@H]1CCC[C@@H]12: 0.074
- C1CCC[C@H]2[C@H](CC1)COCC[C@H]1CCC[C@@H]12: 0.128

## C7H7NO4S (±0.02 eV)

- O=C(O)N[C@H](C(=O)O)c1cccs1: 0.000
- NS(=O)(=O)c1ccccc1C(=O)O: 0.742
- COC(=O)c1csc(OC(C)=O)n1: 1.046
- CS(=O)(=O)c1ccc(C(=O)O)nc1: 1.111
- COC(=O)NC(=O)c1occc1S: 1.134
- CS(=O)(=O)c1ccc(C(=O)O)cn1: 1.145
- CS(=O)(=O)c1cncc(C(=O)O)c1: 1.176
- COC(=O)c1csnc1C(=O)OC: 1.283
- CS(=O)(=O)c1ccncc1C(=O)O: 1.344
- CS(=O)(=O)c1cnccc1C(=O)O: 1.345
- CS(=O)(=O)c1ccc([N+](=O)[O-])cc1: 4.222
- CS(=O)(=O)c1cccc([N+](=O)[O-])c1: 4.224

## C14H21N3S (±0.012 eV)

- NC[C@H]1CCC[C@H](/C=N/[C@@H]2Cc3cnsc3C2)C1: 0.000
- NC[C@H]1CCC[C@H](/C=N/[C@H]2Cc3cnsc3C2)C1: 0.001
- NC[C@H]1CCC[C@H](/C=N\[C@@H]2Cc3cnsc3C2)C1: 0.121
- NC[C@H]1CCC[C@H](/C=N\[C@H]2Cc3cnsc3C2)C1: 0.125